Enthalpies of homolysis of CC(C)C1C=CC=CC=C1, calculated (gas phase, 298.15 K, machine-learned potential, ±2 kJ/mol)

bond	radicals formed	enthalpy of homolysis (kJ/mol)
C-C	isopropyl radical (C[CH]C) + [CH]1C=CC=CC=C1	259.9
C-H	CC(C)[C]1C=CC=CC=C1 + hydrogen atom ([H])	311.2
C-C	methyl radical ([CH3]) + C[CH]C1C=CC=CC=C1	372.2
C-H	C[C](C)C1C=CC=CC=C1 + hydrogen atom ([H])	410.3
C-H	[CH2]C(C)C1C=CC=CC=C1 + hydrogen atom ([H])	426.2
C-H	CC(C)C1C=[C]C=CC=C1 + hydrogen atom ([H])	448.2
C-H	CC(C)C1C=C[C]=CC=C1 + hydrogen atom ([H])	452.6
C-H	CC(C)C1[C]=CC=CC=C1 + hydrogen atom ([H])	455.5